## Geometry, computed (gas phase, Å, at the energy minimum)

### COC(CC(N)=O)(OC)C(C)(C)C, C9H19NO3

32
COC(CC(N)=O)(OC)C(C)(C)C C9H19NO3
C 1.0577 -2.2534 -0.4150
H 2.1311 -0.4703 1.4631
H 0.3216 -1.7420 1.4984
C 1.6946 0.7691 -0.9110
H 2.3894 1.2556 1.6980
C -2.4899 -0.5558 1.3253
H -0.3470 2.3805 1.3546
H 2.2035 -0.1874 -1.0052
H -1.0450 1.6162 -2.0556
H -2.2063 1.4263 -0.7229
C -0.0099 -1.6383 0.4705
H 2.4633 1.5368 -0.8173
C 0.3041 2.2773 0.4908
H -2.2813 -1.4480 1.9163
C -0.3954 -0.1732 0.2059
H -2.4489 0.5519 -2.2496
H 1.4302 -2.6969 -2.3485
O -1.3334 0.2488 1.1658
O 2.1238 -2.6393 0.0294
H -0.0435 -1.8331 -2.0679
H -3.2115 0.0576 1.8572
H -2.9077 -0.8498 0.3617
C 1.6261 0.4889 1.5633
H 1.0029 0.4736 2.4576
C 0.7924 0.8319 0.3232
H -0.9147 -2.2296 0.3336
O -0.9973 -0.2241 -1.0861
C -1.7059 0.9162 -1.5440
H -0.2208 2.6497 -0.3851
N 0.7020 -2.4112 -1.7184
H 1.1774 2.9130 0.6401
H 1.1386 0.9589 -1.8281

Rotational constants (GHz): 0.967, 0.705, 0.618

### COC(CC(N)=O)(OC)C(F)(F)F, C6H10F3NO3

23
COC(CC(N)=O)(OC)C(F)(F)F C6H10F3NO3
O 0.6171 -0.1742 1.3784
C 0.7583 1.2371 1.5195
H -0.4573 1.1022 -1.9920
N -1.1200 1.7307 -1.5753
H 2.0004 -1.8590 -1.2771
C 1.9571 -0.8024 -1.0211
O 0.6024 -0.3539 -0.9409
H 1.4859 1.3836 2.3106
C -1.4872 -0.0030 0.1081
H -1.1525 2.6905 -1.8676
F -1.0918 -2.3726 1.4808
C -0.0821 -0.5978 0.2582
O -2.2096 2.2643 0.3304
H 2.4780 -0.6309 -0.0825
F -0.7053 -2.7127 -0.6113
H 1.1287 1.6860 0.5970
H -0.1859 1.7006 1.7987
F 0.9194 -2.7037 0.7983
H -1.9916 -0.0732 1.0668
H -2.0271 -0.6191 -0.6116
C -1.6160 1.4462 -0.3467
H 2.4168 -0.2174 -1.8116
C -0.2377 -2.1214 0.4909

Rotational constants (GHz): 1.182, 0.601, 0.568

### COC(CC(N)=O)(OC)c1ccc(C#N)cc1, C12H14N2O3

31
COC(CC(N)=O)(OC)c1ccc(C#N)cc1 C12H14N2O3
C 1.0340 -0.3140 0.0721
H 1.5704 1.3674 -1.1308
H -0.2020 3.4664 1.1500
O 1.6790 -1.1418 -0.8705
C 1.7342 1.0433 -0.1042
C -4.5313 0.3364 -1.1790
H 0.1794 -2.5814 -1.0227
N 0.2175 2.8590 0.4687
C 1.2529 -2.4977 -0.8443
H 2.8158 0.0530 2.2009
C -0.4522 -0.1940 -0.2351
H 2.8017 0.9007 0.0407
H -1.0974 -0.3542 1.7968
C 2.4524 -0.9245 1.8893
O 1.1294 -0.8234 1.3667
H 1.4905 -2.9671 0.1095
H -2.5004 0.3011 -2.9023
C -2.7540 -0.0374 0.4671
C -1.4103 -0.2100 0.7745
H 1.7921 -2.9961 -1.6435
H -0.3331 2.5835 -0.3235
C -3.1450 0.1528 -0.8582
C 1.2618 2.0915 0.8835
C -0.8502 -0.0089 -1.5599
H 3.1276 -1.3652 1.1553
O 1.8005 2.2537 1.9616
C -2.1889 0.1633 -1.8772
H -3.5006 -0.0473 1.2478
H 2.3802 -1.5798 2.7518
H -0.1048 -0.0170 -2.3438
N -5.6493 0.4876 -1.4413

Rotational constants (GHz): 0.787, 0.315, 0.266

### COC(CC(N)=O)(OC)c1ccc(N)cc1, C11H16N2O3

32
COC(CC(N)=O)(OC)c1ccc(N)cc1 C11H16N2O3
C -0.6082 1.2480 2.3761
H 1.0106 3.8935 -0.4509
H -1.8504 -1.2781 -0.5524
O 0.5098 1.9561 -0.2275
N 1.5897 -4.2572 -0.2461
C 0.0522 -0.3402 -0.2408
H -1.7163 1.3374 -3.2170
O -0.3585 2.2839 2.9651
H 2.9927 -2.0181 0.0047
H -0.0857 3.5880 0.9148
N -0.2246 0.0315 2.8507
C -0.8986 1.1942 -2.5172
C 1.0856 -2.9578 -0.2884
H 2.0795 0.2734 0.0421
C 1.4173 -0.5677 -0.0950
H 0.4319 0.0342 3.6110
H -2.1462 0.4220 1.1125
C 0.1449 3.3289 -0.1174
H -0.4296 0.2252 -2.6959
H 2.5603 -4.3360 -0.4987
H -0.9548 -3.5702 -0.5779
H -1.9469 2.1721 1.0216
H -0.2321 -0.7665 2.2404
C 1.9289 -1.8590 -0.1168
C -0.7887 -1.4388 -0.4170
H 1.0271 -4.9388 -0.7267
C -1.4142 1.2279 1.0927
O -1.4752 1.2573 -1.2213
H -0.7060 3.5577 -0.7596
H -0.1548 1.9789 -2.6553
C -0.2851 -2.7310 -0.4408
C -0.5548 1.0494 -0.1687

Rotational constants (GHz): 0.807, 0.395, 0.322